Computed enthalpies of isomers (isolated molecules, 298.15 K)

C4H4ClN (±0.7 kJ/mol)

isomer,relative enthalpy (kJ/mol)
C/C(C#N)=C\Cl,0
C/C(C#N)=C/Cl,3

C4H9BrN2O2 (±1.7 kJ/mol)

isomer,relative enthalpy (kJ/mol)
O=C(NCBr)NCCO,0
NCCOC(=O)[C@H](N)Br,31
COCNC(=O)[C@H](N)Br,45

C12H24N2O3 (±1.1 kJ/mol)

isomer,relative enthalpy (kJ/mol)
CCO[C@H]1C[C@H]2NCN[C@]2(OC)[C@H]1OC(C)C,70
CCO[C@H]1C[C@H]2NCN[C@]2(OC)[C@@H]1OC(C)C,49
CCO[C@H]1C[C@@H]2NCN[C@]2(OC)[C@H]1OC(C)C,16
CCO[C@H]1C[C@@H]2NCN[C@]2(OC)[C@@H]1OC(C)C,0

C7H15O2P (±0.8 kJ/mol)

isomer,relative enthalpy (kJ/mol)
C=CC[C@H](O)[C@H](O)P(C)C,7
C=CC[C@H](O)[C@@H](O)P(C)C,0

C15H14BrF2N3O3 (±1.4 kJ/mol)

isomer,relative enthalpy (kJ/mol)
C[C@](CC=O)(Cc1cc(Br)c(N)c(/C=N\O)c1C#N)C(F)(F)C=O,21
C[C@](CC=O)(Cc1cc(Br)c(N)c(/C=N/O)c1C#N)C(F)(F)C=O,0

C9H15BO2S (±1 kJ/mol)

isomer,relative enthalpy (kJ/mol)
C=C[C@H](S/C=C/B(O)O)C1CCC1,6
C=C[C@H](S/C=C\B(O)O)C1CCC1,0

C12H16N2O4 (±1.2 kJ/mol)

isomer,relative enthalpy (kJ/mol)
O=C(N[C@H]1CCO[C@H]2NCOC[C@@H]12)c1ccco1,2
O=C(N[C@H]1CCO[C@H]2NCOC[C@H]12)c1ccco1,4
O=C(N[C@H]1CCO[C@@H]2NCOC[C@@H]21)c1ccco1,2
O=C(N[C@H]1CCO[C@@H]2NCOC[C@H]21)c1ccco1,0

C6H15O4P (±2 kJ/mol)

isomer,relative enthalpy (kJ/mol)
COCCCP(=O)(OC)OC,130
CC[C@H](C)OP(=O)(OC)OC,0
CCCCOP(=O)(OC)OC,19